Enthalpies of isomers, calculated (gas phase, 298.15 K)

**C10H9NO2S (±0.2 kcal/mol)**

| isomer | enthalpy above the lowest of these (kcal/mol) |
| --- | --- |
| N#CC[C@H]1COC(=O)[C@@H]1c1cccs1 | 0.0 |
| N#CC[C@H]1COC(=O)[C@H]1c1cccs1 | 0.0 |

**C6H12BNO2S (±0.5 kcal/mol)**

| isomer | enthalpy above the lowest of these (kcal/mol) |
| --- | --- |
| C=C[C@H](S/C=C\CN)B(O)O | 0.0 |
| C=C[C@H](N/C=C\SC)B(O)O | 1.3 |
| C=C[C@H]1CNS[C@H]1B(O)OC | 9.0 |

**C3H5BrO2S (±0.17 kcal/mol)**

| isomer | enthalpy above the lowest of these (kcal/mol) |
| --- | --- |
| CS(=O)(=O)/C=C/Br | 0.0 |
| CS(=O)(=O)/C=C\Br | 3.4 |

**C14H19NO (±0.3 kcal/mol)**

| isomer | enthalpy above the lowest of these (kcal/mol) |
| --- | --- |
| C=C[C@H](OC/C=C/C(C)C)c1ccncc1 | 0.0 |
| C=C[C@H](OC/C=C\C(C)C)c1ccncc1 | 0.5 |

**C12H13NO3S (±0.3 kcal/mol)**

| isomer | enthalpy above the lowest of these (kcal/mol) |
| --- | --- |
| C=C/C=C(/C(=O)S(C)(=O)=O)c1ccc(N)cc1 | 0.0 |
| C=C/C=C(\C(=O)S(C)(=O)=O)c1ccc(N)cc1 | 3.2 |

**C8H13NO (±0.2 kcal/mol)**

| isomer | enthalpy above the lowest of these (kcal/mol) |
| --- | --- |
| C=CC[C@H](/C=C\N)OC=C | 0.0 |
| C=CC[C@H](/C=C/N)OC=C | 1.1 |